A relaxed molecule: calculated positions (Å); atoms in the order of the SMILES, hydrogens last

Cc1ccc(CC[C@H](Cl)OC(F)(F)F)cc1

C1: at (3.964, -0.751, -1.082)
C2: at (2.657, -0.072, -0.786)
C3: at (2.406, 0.479, 0.471)
C4: at (1.212, 1.135, 0.738)
C5: at (0.228, 1.262, -0.243)
C6: at (-1.084, 1.933, 0.070)
C7: at (-1.990, 1.066, 0.944)
C8: at (-2.294, -0.282, 0.337)
Cl9: at (-3.182, -0.103, -1.206)
O10: at (-3.094, -0.994, 1.262)
C11: at (-2.885, -2.324, 1.322)
F12: at (-1.646, -2.614, 1.733)
F13: at (-3.740, -2.827, 2.191)
F14: at (-3.054, -2.930, 0.151)
C15: at (0.475, 0.710, -1.498)
C16: at (1.673, 0.053, -1.764)
H17: at (3.858, -1.473, -1.890)
H18: at (4.718, -0.022, -1.385)
H19: at (4.343, -1.271, -0.204)
H20: at (3.155, 0.394, 1.248)
H21: at (1.042, 1.558, 1.721)
H22: at (-0.901, 2.870, 0.599)
H23: at (-1.601, 2.183, -0.856)
H24: at (-1.504, 0.868, 1.901)
H25: at (-2.934, 1.572, 1.145)
H26: at (-1.390, -0.838, 0.100)
H27: at (-0.278, 0.790, -2.271)
H28: at (1.843, -0.369, -2.746)